**Calculated vibrations (gas phase, harmonic)**

**CSCC(=O)/C=C(\O)C(C)(C)C, C9H16O2S**

Harmonic vibrations (cm^-1): 18, 33, 71, 86, 122, 154, 170, 200, 219, 266, 280, 292, 301, 305, 315, 364, 380, 406, 476, 527, 600, 674, 726, 742, 783, 808, 823, 881, 916, 943, 954, 957, 964, 969, 982, 1015, 1053, 1054, 1135, 1163, 1241, 1246, 1259, 1263, 1324, 1364, 1392, 1397, 1406, 1429, 1454, 1468, 1474, 1485, 1488, 1497, 1500, 1508, 1512, 1531, 1646, 1677, 3035, 3036, 3039, 3050, 3069, 3109, 3110, 3116, 3116, 3135, 3137, 3138, 3143, 3152, 3192, 3247
Zero-point energy: 149.4 kcal/mol
Entropy at 298.15 K (vibrations below 60 cm^-1 counted as 60): 498.0 J/(mol K)
Rotational constants (GHz): 1.547, 0.391, 0.366

**NC/C=C/C(=O)CC(F)F, C6H9F2NO**

Harmonic vibrations (cm^-1): 32, 48, 89, 94, 145, 183, 206, 262, 286, 319, 365, 500, 538, 566, 590, 738, 778, 858, 910, 927, 939, 1000, 1032, 1052, 1081, 1124, 1145, 1159, 1186, 1240, 1286, 1323, 1331, 1362, 1402, 1431, 1438, 1466, 1494, 1659, 1691, 1756, 2980, 3051, 3056, 3107, 3139, 3165, 3191, 3508, 3598
Zero-point energy: 94.1 kcal/mol
Entropy at 298.15 K (vibrations below 60 cm^-1 counted as 60): 436.1 J/(mol K)
Rotational constants (GHz): 3.500, 0.472, 0.443

**NC/C=C\C(=O)CC(F)F, C6H9F2NO**

Harmonic vibrations (cm^-1): 19, 39, 75, 96, 126, 202, 221, 273, 326, 347, 368, 472, 551, 565, 590, 701, 770, 854, 878, 911, 943, 1012, 1051, 1060, 1083, 1104, 1148, 1162, 1175, 1238, 1240, 1322, 1333, 1389, 1401, 1438, 1456, 1466, 1474, 1665, 1667, 1742, 3030, 3057, 3072, 3111, 3142, 3156, 3180, 3508, 3594
Zero-point energy: 94.1 kcal/mol
Entropy at 298.15 K (vibrations below 60 cm^-1 counted as 60): 435.0 J/(mol K)
Rotational constants (GHz): 3.995, 0.488, 0.463